Bonds broken and formed, computed (isolated molecules, 298.15 K, bond dissociation enthalpies in kcal/mol, ±0.5 kcal/mol)

CC(=O)Oc1ccnc(Cl)c1 + hydrogen sulfide, S -> Sc1ccnc(Cl)c1 + acetic acid, CC(=O)O; broken C-O in CC(=O)Oc1ccnc(Cl)c1 99.7, S-H in hydrogen sulfide, S 90.9; formed C-S in Sc1ccnc(Cl)c1 88.1, O-H in acetic acid, CC(=O)O 109.3; ΔH 190.6 - 197.4 = -6.8 kcal/mol